Calculated positions (bohr) and forces (hartree/bohr, ±0.00018), one bond to hydrogen stretched or pressed. Atoms in the order of the SMILES, hydrogens last

molecule,bond,relaxed length (bohr),length (bohr),"force on H, away from its neighbour (hartree/bohr)",energy above the relaxed shape (hartree)
COC(=O)C[C@@](N)(C#N)OC,C1–H12,2.048,1.802,0.1272,0.0137
N#CCCCc1cccs1,C3–H11,2.058,2.676,-0.0870,0.0365
CCCC(=C=O)c1ccncc1,C11–H22,2.046,1.801,0.1288,0.0139
C=CC/C(=C/[C@@H]1CO1)C1CC1,C3–H15,2.062,2.474,-0.0745,0.0189
CC(=O)CCC(=N)OC[S@@](C)=O,C9–H22,2.058,1.892,0.0731,0.0055
CC(=O)CCC(=N)[Si](C)(C)C,C1–H12,2.060,2.677,-0.0878,0.0365
C[S@@](=O)C[C@H](O)[C@@H]1CO1,C5–H15,2.071,2.279,-0.0483,0.0055

COC(=O)C[C@@](N)(C#N)OC

{"atoms": ["C", "O", "C", "O", "C", "C", "N", "C", "N", "O", "C", "H", "H", "H", "H", "H", "H", "H", "H", "H", "H"],
 "positions": [[-2.862, -2.247, 5.81], [-0.859, -2.548, 4.011], [-0.337, -0.476, 2.667], [-1.448, 1.499, 2.92], [1.854, -0.946, 0.902], [1.609, 0.564, -1.544], [1.757, 3.218, -1.054], [3.766, -0.106, -3.228], [5.389, -0.659, -4.581], [-0.649, -0.351, -2.664], [-1.301, 0.796, -4.993], [-2.988, -3.833, 6.657], [-4.616, -1.795, 4.841], [-2.413, -0.743, 7.133], [3.588, -0.39, 1.863], [1.95, -2.949, 0.468], [1.74, 4.257, -2.652], [0.337, 3.736, 0.121], [-2.959, -0.2, -5.676], [-1.771, 2.788, -4.748], [0.222, 0.604, -6.374]],
 "forces": [[0.0072, 0.1075, -0.0567], [0.0007, 0.0019, -0.0016], [0.0001, -0.0004, 0.0004], [0.0004, -0.0004, -0.0002], [-0.0003, 0.0006, 0.0003], [0.0004, -0.0006, -0.0001], [-0.0006, 0.0002, 0.0003], [0.0005, 0.0, -0.0005], [-0.0004, 0.0001, 0.0003], [0.0, 0.0003, 0.0002], [-0.0006, -0.0002, -0.0003], [-0.0087, -0.112, 0.0596], [0.0006, 0.0017, -0.0003], [-0.0001, 0.0015, -0.001], [-0.0002, -0.0001, -0.0001], [0.0001, -0.0001, -0.0001], [0.0, 0.0, 0.0], [0.0003, -0.0001, -0.0002], [0.0004, 0.0002, 0.0002], [0.0, 0.0, 0.0], [0.0002, 0.0, 0.0]]}

N#CCCCc1cccs1

{"atoms": ["N", "C", "C", "C", "C", "C", "C", "C", "C", "S", "H", "H", "H", "H", "H", "H", "H", "H", "H"],
 "positions": [[5.662, 2.239, -1.963], [3.925, 2.765, -0.747], [1.728, 3.325, 0.836], [1.459, 1.42, 2.994], [1.258, -1.311, 2.059], [-0.852, -1.69, 0.214], [-0.686, -1.993, -2.346], [-3.086, -2.174, -3.546], [-5.039, -1.994, -1.875], [-3.967, -1.614, 1.159], [1.984, 5.81, 1.794], [0.056, 3.281, -0.367], [-0.229, 1.918, 4.068], [3.071, 1.584, 4.265], [3.016, -1.847, 1.125], [1.031, -2.558, 3.684], [1.104, -2.073, -3.326], [-3.346, -2.429, -5.553], [-7.036, -2.084, -2.252]],
 "forces": [[0.0012, -0.0009, -0.0012], [-0.003, 0.0061, 0.005], [0.0086, 0.0643, 0.0252], [0.0005, 0.0053, 0.003], [0.0, 0.0001, -0.0016], [-0.0002, 0.0, 0.0001], [0.0004, 0.0, -0.0003], [0.0002, -0.0001, -0.001], [-0.0001, 0.0, 0.0005], [-0.0002, 0.0001, 0.0002], [-0.0081, -0.0805, -0.0321], [0.0004, 0.0055, 0.002], [0.0003, -0.0002, -0.0003], [-0.0001, -0.0002, 0.0], [0.0002, -0.0001, 0.0], [0.0001, 0.0006, 0.0001], [-0.0002, 0.0, 0.0], [0.0, 0.0, 0.0003], [0.0, 0.0, 0.0]]}

CCCC(=C=O)c1ccncc1

{"atoms": ["C", "C", "C", "C", "C", "O", "C", "C", "C", "N", "C", "C", "H", "H", "H", "H", "H", "H", "H", "H", "H", "H", "H"],
 "positions": [[1.844, -0.077, -5.228], [2.418, 1.648, -3.004], [3.29, 0.19, -0.664], [1.255, -1.48, 0.456], [1.449, -3.95, 0.125], [1.648, -6.115, -0.169], [-0.922, -0.488, 1.849], [-1.113, 2.078, 2.433], [-3.206, 2.94, 3.768], [-5.094, 1.473, 4.559], [-4.898, -0.985, 3.999], [-2.902, -2.036, 2.675], [3.51, -1.168, -5.762], [0.338, -1.405, -4.766], [1.244, 1.008, -6.871], [3.902, 2.986, -3.519], [0.748, 2.762, -2.538], [3.942, 1.492, 0.798], [4.919, -0.974, -1.164], [0.329, 3.406, 1.87], [-3.364, 4.928, 4.224], [-6.248, -2.034, 4.565], [-2.902, -4.046, 2.29]],
 "forces": [[-0.0002, 0.0, -0.0004], [0.0007, 0.0001, 0.0004], [0.0001, 0.0002, 0.0001], [-0.0002, -0.0005, 0.0004], [0.0001, 0.0007, -0.0001], [0.0, -0.0005, 0.0], [0.0005, 0.0001, -0.0004], [-0.0006, -0.0006, 0.0001], [-0.0003, 0.0004, 0.0004], [0.0014, 0.0031, -0.0002], [0.0943, 0.0702, -0.0402], [0.001, 0.0014, -0.0003], [-0.0001, 0.0, 0.0], [0.0001, 0.0001, 0.0], [0.0001, -0.0003, 0.0002], [-0.0001, -0.0001, -0.0001], [-0.0003, 0.0002, 0.0], [-0.0002, -0.0001, -0.0002], [0.0, 0.0001, -0.0001], [0.0003, 0.0002, -0.0001], [0.0001, 0.0, -0.0001], [-0.0967, -0.0748, 0.0407], [0.0, 0.0002, 0.0001]]}

C=CC/C(=C/[C@@H]1CO1)C1CC1

{"atoms": ["C", "C", "C", "C", "C", "C", "C", "O", "C", "C", "C", "H", "H", "H", "H", "H", "H", "H", "H", "H", "H", "H", "H", "H", "H"],
 "positions": [[-2.407, 0.491, -6.341], [-1.305, 1.757, -4.466], [1.057, 0.918, -3.135], [0.539, 0.331, -0.39], [1.486, 1.807, 1.437], [0.942, 1.59, 4.154], [1.36, 3.75, 5.835], [3.106, 1.7, 5.809], [-1.136, -1.887, 0.07], [-0.526, -3.844, 2.033], [-0.225, -4.467, -0.72], [-4.119, 1.172, -7.223], [-1.612, -1.259, -7.046], [-2.151, 3.497, -3.787], [2.768, 2.699, -3.275], [1.797, -0.758, -4.083], [2.747, 3.339, 0.918], [-0.456, 0.21, 4.721], [2.071, 5.498, 5.041], [0.246, 3.926, 7.541], [-3.124, -1.547, -0.276], [-2.074, -4.697, 3.052], [1.185, -3.59, 3.116], [1.683, -4.602, -1.429], [-1.563, -5.738, -1.586]],
 "forces": [[0.0004, -0.0008, -0.0006], [0.0034, 0.003, 0.0009], [0.0415, 0.0459, -0.0034], [0.0036, 0.0043, -0.0006], [-0.0002, 0.0004, 0.0007], [-0.0007, -0.001, 0.0005], [0.0003, 0.0002, -0.0003], [-0.0002, 0.0002, -0.0001], [-0.0003, 0.0001, -0.0011], [0.0006, -0.0001, 0.0002], [-0.0002, -0.0004, 0.0], [0.0002, -0.0003, 0.0004], [0.0, 0.0004, 0.0], [0.0001, -0.0003, 0.0001], [-0.0513, -0.0539, 0.0038], [0.0027, 0.0022, -0.0004], [-0.0001, -0.0004, -0.0001], [0.0005, 0.0004, -0.0001], [0.0, -0.0001, 0.0001], [0.0, -0.0001, 0.0002], [0.0, 0.0, 0.0], [-0.0001, 0.0002, -0.0001], [-0.0002, 0.0, -0.0002], [0.0004, 0.0, -0.0001], [-0.0001, 0.0001, 0.0]]}

CC(=O)CCC(=N)OC[S@@](C)=O

{"atoms": ["C", "C", "O", "C", "C", "C", "N", "O", "C", "S", "C", "O", "H", "H", "H", "H", "H", "H", "H", "H", "H", "H", "H", "H", "H"],
 "positions": [[-3.067, 4.719, -1.394], [-1.577, 4.033, 0.919], [-0.01, 5.434, 1.835], [-2.127, 1.462, 2.06], [0.026, 0.528, 3.739], [2.288, -0.095, 2.153], [4.185, 1.248, 1.639], [2.037, -2.483, 1.155], [3.515, -3.013, -0.979], [1.562, -2.685, -3.806], [-0.569, -5.218, -3.066], [0.086, -0.32, -3.476], [-2.811, 6.703, -1.843], [-2.378, 3.541, -2.942], [-5.063, 4.288, -1.129], [-2.505, 0.132, 0.533], [-3.864, 1.647, 3.163], [-0.561, -1.162, 4.759], [0.533, 1.99, 5.092], [4.003, 2.965, 2.473], [5.074, -1.686, -1.156], [4.132, -4.8, -0.898], [-2.057, -5.158, -4.479], [0.436, -7.01, -3.173], [-1.338, -4.903, -1.188]],
 "forces": [[0.0005, -0.0007, -0.0003], [0.0001, 0.0007, 0.0], [-0.0002, -0.0004, -0.0001], [0.0002, -0.0002, 0.0001], [-0.0002, 0.0, 0.0003], [-0.0011, -0.0011, 0.0], [0.0005, 0.0007, -0.0001], [-0.0007, 0.0015, 0.0016], [-0.0211, 0.0662, -0.0043], [0.0001, 0.0005, -0.0006], [0.0003, 0.0001, -0.0001], [-0.0005, 0.0005, 0.0], [0.0, 0.0003, 0.0], [-0.0002, 0.0003, 0.0004], [-0.0001, 0.0, 0.0001], [0.0, 0.0001, -0.0001], [0.0, 0.0, -0.0001], [0.0002, 0.0003, -0.0002], [0.0, -0.0002, 0.0], [0.0001, -0.0003, -0.0001], [-0.0009, 0.0009, -0.0002], [0.0233, -0.0692, 0.0034], [0.0001, -0.0001, -0.0001], [0.0001, -0.0001, 0.0], [-0.0003, 0.0001, 0.0004]]}

CC(=O)CCC(=N)[Si](C)(C)C

{"atoms": ["C", "C", "O", "C", "C", "C", "N", "Si", "C", "C", "C", "H", "H", "H", "H", "H", "H", "H", "H", "H", "H", "H", "H", "H", "H", "H", "H", "H"],
 "positions": [[1.61, -3.488, -6.772], [0.54, -3.591, -4.143], [-1.711, -3.746, -3.746], [2.43, -3.539, -1.992], [1.329, -2.305, 0.35], [0.76, 0.471, -0.012], [1.504, 1.511, -2.074], [-1.098, 2.169, 2.543], [-1.171, 5.604, 1.755], [-4.36, 0.831, 2.584], [0.483, 1.634, 5.654], [2.693, -1.066, -7.13], [0.133, -3.812, -8.157], [3.114, -4.878, -6.992], [4.136, -2.567, -2.605], [2.939, -5.5, -1.588], [-0.416, -3.269, 0.884], [2.621, -2.501, 1.95], [1.026, 3.378, -2.112], [0.726, 6.409, 1.673], [-2.1, 5.955, -0.051], [-2.225, 6.636, 3.197], [-4.336, -1.186, 2.999], [-5.513, 1.757, 4.02], [-5.28, 1.081, 0.759], [2.411, 2.358, 5.648], [0.556, -0.374, 6.112], [-0.546, 2.584, 7.167]],
 "forces": [[0.0278, 0.0643, -0.0084], [0.0034, 0.0066, -0.0006], [0.0004, -0.0007, -0.0016], [0.0005, -0.0002, 0.0002], [-0.0002, 0.0001, -0.0004], [-0.0002, 0.0001, -0.0001], [0.0003, 0.0003, 0.0002], [-0.0001, -0.0003, -0.0002], [0.0004, 0.0004, 0.0005], [0.0003, 0.0001, 0.0006], [-0.0005, 0.0005, -0.0001], [-0.0355, -0.0793, 0.0125], [0.001, 0.0049, -0.0016], [0.003, 0.0048, -0.0008], [-0.0003, -0.0001, -0.0002], [0.0001, -0.0004, 0.0002], [-0.0002, -0.0001, 0.0002], [0.0002, -0.0002, 0.0003], [-0.0001, -0.0001, 0.0001], [-0.0004, -0.0002, 0.0], [-0.0001, 0.0, -0.0002], [0.0002, -0.0001, -0.0002], [0.0001, -0.0002, 0.0001], [-0.0001, 0.0001, 0.0], [-0.0002, 0.0001, -0.0005], [0.0004, 0.0, 0.0], [0.0001, -0.0003, 0.0001], [0.0001, -0.0001, 0.0]]}

C[S@@](=O)C[C@H](O)[C@@H]1CO1

{"atoms": ["C", "S", "O", "C", "C", "O", "C", "C", "O", "H", "H", "H", "H", "H", "H", "H", "H", "H", "H"],
 "positions": [[-1.088, -4.727, -1.668], [0.949, -4.008, 0.944], [3.56, -3.846, -0.114], [-0.065, -0.784, 1.468], [1.057, 1.0, -0.492], [3.655, 1.394, -0.065], [-0.177, 3.567, -0.479], [-1.554, 4.594, 1.677], [-2.872, 3.583, -0.47], [-0.771, -3.392, -3.197], [-3.043, -4.677, -1.03], [-0.593, -6.624, -2.281], [0.639, -0.279, 3.336], [-2.127, -0.755, 1.464], [0.728, 0.13, -2.573], [4.427, -0.261, -0.204], [0.685, 4.886, -1.789], [-1.7, 6.621, 1.893], [-1.738, 3.494, 3.391]],
 "forces": [[-0.0004, -0.0001, -0.0004], [0.0, -0.0004, -0.0002], [0.0003, 0.0, 0.0001], [0.0002, -0.0003, -0.0021], [-0.0038, -0.0151, -0.0383], [-0.0033, -0.0014, -0.0016], [-0.0002, -0.0011, -0.002], [-0.0003, -0.0006, -0.0002], [0.0006, 0.0004, 0.0003], [-0.0002, -0.0003, 0.0003], [0.0002, -0.0001, 0.0], [0.0001, 0.0, 0.0003], [0.0001, 0.0001, -0.0004], [0.0001, 0.0002, -0.0001], [0.0065, 0.0188, 0.044], [0.0, 0.0001, 0.0002], [0.0, -0.0002, 0.0001], [0.0002, -0.0001, 0.0], [0.0, 0.0002, 0.0]]}